# Conformers (calculated, gas phase, atoms numbered as in the SMILES, hydrogens last, from a machine-learned potential, ±0.004 eV)

## CS(=O)(=O)C/C(=N\O)[C@@H]1CO1

| conformer | shape | ΔE (eV) |
| --- | --- | --- |
| 1 | C1-S2-C5-C6 -64°; S2-C5-C6-N7 92°; C6-N7-O8-H17 175°; C5-C6-C9-C10 30° | 0.000 |
| 2 | C1-S2-C5-C6 68°; S2-C5-C6-N7 -98°; C6-N7-O8-H17 -176°; C5-C6-C9-C10 144° | 0.085 |

## CS(=O)(=O)C/C(=N/O)c1ccccc1

| conformer | shape | ΔE (eV) |
| --- | --- | --- |
| 1 | C1-S2-C5-C6 -67°; S2-C5-C6-N7 81°; C6-N7-O8-H20 179°; C5-C6-C9-C10 -134° | 0.000 |
| 2 | C1-S2-C5-C6 70°; S2-C5-C6-N7 -96°; C6-N7-O8-H20 175°; C5-C6-C9-C10 -128° | 0.027 |
| 3 | C1-S2-C5-C6 80°; S2-C5-C6-N7 110°; C6-N7-O8-H20 -179°; C5-C6-C9-C10 116° | 0.031 |

## C[S@@](=O)/C(CBr)=N/O

| conformer | shape | ΔE (eV) |
| --- | --- | --- |
| 1 | C1-S2-C4-C5 -85°; S2-C4-C5-Br6 102°; C4-N7-O8-H14 -179° | 0.000 |
| 2 | C1-S2-C4-C5 -147°; S2-C4-C5-Br6 -83°; C4-N7-O8-H14 180° | 0.055 |

## C[S@@](=O)/C(CCO)=N/O

| conformer | shape | ΔE (eV) |
| --- | --- | --- |
| 1 | C1-S2-C4-C5 -120°; S2-C4-C5-C6 89°; C4-C5-C6-O7 -51°; C5-C6-O7-H17 -37°; C4-N8-O9-H18 -179°; hydrogen bond O7-H···O3 1.94 Å | 0.000 |
| 2 | C1-S2-C4-C5 -168°; S2-C4-C5-C6 94°; C4-C5-C6-O7 -82°; C5-C6-O7-H17 47°; C4-N8-O9-H18 -179°; hydrogen bond O7-H···O3 1.87 Å | 0.082 |
| 3 | C1-S2-C4-C5 -84°; S2-C4-C5-C6 119°; C4-C5-C6-O7 -62°; C5-C6-O7-H17 176°; C4-N8-O9-H18 -177° | 0.157 |
| 4 | C1-S2-C4-C5 -83°; S2-C4-C5-C6 -96°; C4-C5-C6-O7 180°; C5-C6-O7-H17 -75°; C4-N8-O9-H18 -180° | 0.169 |
| 5 | C1-S2-C4-C5 -138°; S2-C4-C5-C6 -50°; C4-C5-C6-O7 101°; C5-C6-O7-H17 -55°; C4-N8-O9-H18 -179°; hydrogen bond O7-H···O3 1.89 Å | 0.175 |

## C[S@@](=O)/C(CCO)=N\O

| conformer | shape | ΔE (eV) |
| --- | --- | --- |
| 1 | C1-S2-C4-C5 -112°; S2-C4-C5-C6 83°; C4-C5-C6-O7 -53°; C5-C6-O7-H17 -33°; C4-N8-O9-H18 176°; hydrogen bond O7-H···O3 1.91 Å | 0.000 |
| 2 | C1-S2-C4-C5 -103°; S2-C4-C5-C6 -74°; C4-C5-C6-O7 92°; C5-C6-O7-H17 -44°; C4-N8-O9-H18 175°; hydrogen bond O7-H···O3 1.84 Å | 0.108 |
| 3 | C1-S2-C4-C5 -106°; S2-C4-C5-C6 70°; C4-C5-C6-O7 51°; C5-C6-O7-H17 57°; C4-N8-O9-H18 175° | 0.134 |
| 4 | C1-S2-C4-C5 -107°; S2-C4-C5-C6 173°; C4-C5-C6-O7 66°; C5-C6-O7-H17 -65°; C4-N8-O9-H18 176°; hydrogen bond O7-H···N8 2.18 Å | 0.135 |
| 5 | C1-S2-C4-C5 -108°; S2-C4-C5-C6 -90°; C4-C5-C6-O7 -69°; C5-C6-O7-H17 46°; C4-N8-O9-H18 178° | 0.163 |

## C[S@@](=O)C/C(=N/O)C(N)=O

| conformer | shape | ΔE (eV) |
| --- | --- | --- |
| 1 | C1-S2-C4-C5 -46°; S2-C4-C5-N6 105°; C5-N6-O7-H16 -7°; C4-C5-C8-N9 17°; C5-C8-N9-H17 21°; hydrogen bond O7-H···O10 1.64 Å; hydrogen bond N9-H···O3 1.79 Å | 0.000 |
| 2 | C1-S2-C4-C5 175°; S2-C4-C5-N6 -104°; C5-N6-O7-H16 5°; C4-C5-C8-N9 -13°; C5-C8-N9-H17 -175°; hydrogen bond O7-H···O10 1.64 Å; hydrogen bond N9-H···O3 1.83 Å | 0.058 |
| 3 | C1-S2-C4-C5 -69°; S2-C4-C5-N6 90°; C5-N6-O7-H16 -177°; C4-C5-C8-N9 76°; C5-C8-N9-H17 -174°; hydrogen bond N9-H···O3 1.91 Å | 0.238 |